# Calculated geometry and vibrations (isolated molecules, Å, at the energy minimum)

## c1ncc2c(n1)C[C@H]1CCCC[C@H]1C2, C12H16N2

Vibrational wavenumbers, cm⁻¹: 51, 103, 170, 187, 252, 275, 310, 317, 348, 415, 418, 461, 473, 515, 554, 592, 630, 681, 753, 761, 790, 836, 855, 861, 885, 917, 931, 950, 971, 989, 1007, 1017, 1056, 1075, 1090, 1111, 1130, 1142, 1167, 1188, 1201, 1209, 1225, 1254, 1271, 1278, 1289, 1294, 1327, 1328, 1348, 1367, 1375, 1383, 1387, 1392, 1411, 1417, 1436, 1471, 1479, 1488, 1492, 1496, 1499, 1512, 1606, 1626, 3005, 3011, 3017, 3022, 3024, 3027, 3034, 3048, 3063, 3067, 3068, 3076, 3083, 3090, 3151, 3188
Zero-point energy: 165.9 kcal/mol
Entropy at 298.15 K (vibrations below 60 cm^-1 counted as 60): 424.3 J/(mol K)
Rotational constants (GHz): 1.614, 0.471, 0.423

30
c1ncc2c(n1)C[C@H]1CCCC[C@H]1C2
C 0.6409 -0.1419 3.2911
H -2.2158 -1.8071 -2.1160
H -0.8837 -0.4614 -3.7606
C 1.3994 0.1066 -0.3889
H 3.5962 -1.4292 3.1912
H -0.8305 -1.4699 -0.0818
H -1.6583 0.5149 2.0466
H -2.6619 -0.1101 -2.1096
N 1.7495 -0.7165 3.7546
H -0.1368 0.0634 4.0191
H 0.5097 2.0370 -0.5846
H -0.7469 1.6737 -2.5963
H 0.8803 1.0759 -2.8720
C -1.8558 -0.8087 -1.8644
H -0.7123 1.9444 1.6845
C -1.5630 -0.7097 -0.3696
N 2.6148 -0.7180 1.5337
H 1.3286 -0.8739 -0.8649
C -1.0418 0.6822 -0.0196
H -1.8083 1.4009 -0.3288
C 0.4488 0.1880 1.9539
C 0.2328 1.0021 -0.8107
C -0.6259 -0.4670 -2.7006
H 0.1247 -1.2506 -2.5732
C 2.6840 -0.9680 2.8364
H -2.4678 -0.9157 0.2066
C 1.4922 -0.1359 1.0890
C -0.8003 0.8746 1.4739
H 2.3463 0.5299 -0.7266
C -0.0392 0.8898 -2.3124

## c1ncc2c(n1)C[C@H]1CCCC[C@@H]1C2, C12H16N2

Vibrational wavenumbers, cm⁻¹: 55, 95, 174, 180, 220, 269, 322, 324, 344, 364, 417, 449, 454, 490, 550, 572, 626, 661, 748, 765, 781, 836, 864, 875, 894, 919, 948, 960, 966, 980, 1008, 1054, 1070, 1096, 1114, 1123, 1139, 1142, 1156, 1193, 1197, 1218, 1228, 1244, 1259, 1278, 1291, 1308, 1322, 1323, 1349, 1369, 1370, 1385, 1386, 1391, 1406, 1407, 1436, 1470, 1479, 1488, 1490, 1494, 1495, 1507, 1605, 1627, 2977, 2989, 3006, 3009, 3013, 3019, 3019, 3024, 3060, 3065, 3065, 3078, 3081, 3085, 3151, 3188
Zero-point energy: 165.6 kcal/mol
Entropy at 298.15 K (vibrations below 60 cm^-1 counted as 60): 428.1 J/(mol K)
Rotational constants (GHz): 1.909, 0.418, 0.352

30
c1ncc2c(n1)C[C@H]1CCCC[C@@H]1C2
C 2.1694 -2.5999 -0.9336
H 4.2941 -2.8861 1.4766
H 1.9648 -3.0500 -1.8993
H -3.0703 1.2009 0.8705
N 2.7631 -1.5175 1.4747
H -2.3533 -0.1371 -1.2037
H -1.0837 -0.4803 1.0608
N 3.2180 -3.0806 -0.2667
H -2.7223 2.9195 0.9508
C 3.4513 -2.5066 0.9142
H 0.4459 1.0454 -1.0598
C -0.4100 0.3345 0.7625
H -0.2944 2.4559 1.0271
H 1.5687 0.9953 1.2771
H 0.8731 -0.0769 2.4687
H -1.5104 2.7943 -1.2100
C 1.7138 -1.0482 0.7867
C 0.1660 -1.0771 -1.2200
C -1.0029 1.6515 1.2536
H 0.3901 -1.0686 -2.2890
C -0.3045 0.3001 -0.7638
C -1.6320 0.6573 -1.4253
C 0.9560 0.0949 1.3949
H -1.1076 1.6228 2.3404
C -2.3380 1.9644 0.5908
H -3.1479 2.1917 -1.4027
H -1.5079 0.6747 -2.5104
C 1.3605 -1.5757 -0.4547
H -0.6605 -1.7830 -1.0845
C -2.1892 1.9844 -0.9259

## c1ncc2c(n1)C[C@H]1CCNCC[C@]1(COC1CCC1)O2, C16H23N3O2

Vibrational wavenumbers, cm⁻¹: 29, 35, 54, 66, 92, 121, 134, 163, 186, 207, 228, 258, 259, 294, 322, 335, 355, 385, 401, 434, 438, 464, 473, 490, 540, 550, 561, 592, 613, 657, 677, 720, 755, 758, 777, 782, 795, 857, 865, 902, 916, 922, 930, 931, 948, 955, 957, 985, 987, 1003, 1017, 1039, 1075, 1079, 1093, 1106, 1111, 1130, 1144, 1161, 1170, 1186, 1193, 1196, 1201, 1208, 1224, 1228, 1251, 1253, 1255, 1264, 1265, 1268, 1276, 1282, 1300, 1311, 1314, 1335, 1344, 1366, 1368, 1380, 1395, 1406, 1414, 1433, 1436, 1443, 1468, 1477, 1480, 1492, 1493, 1494, 1496, 1509, 1512, 1518, 1528, 1596, 1625, 2926, 2960, 2988, 3001, 3003, 3035, 3037, 3041, 3046, 3061, 3072, 3074, 3079, 3085, 3094, 3102, 3122, 3126, 3133, 3146, 3178, 3196, 3540
Zero-point energy: 239.9 kcal/mol
Entropy at 298.15 K (vibrations below 60 cm^-1 counted as 60): 565.9 J/(mol K)
Rotational constants (GHz): 0.348, 0.271, 0.185

44
c1ncc2c(n1)C[C@H]1CCNCC[C@]1(COC1CCC1)O2
H -3.6366 -0.6375 2.2421
C 3.5618 -1.8062 0.7724
C 2.1206 -0.0658 1.5257
C 0.6156 2.7491 -2.1113
H 3.7313 -2.7367 0.2452
H -0.4305 4.7282 -2.4502
C -1.7316 -0.0110 1.4858
C 0.7588 0.5413 1.6710
C -0.9818 -2.1569 -0.5063
H 0.6777 2.9831 -1.0483
C -1.8011 -2.8953 0.5456
N 4.6017 -1.2246 1.3634
C 0.0535 -1.1563 -0.0087
C 4.3469 -0.0790 1.9987
H -0.4383 -2.8721 -1.1265
H 0.5433 -0.7487 -2.0501
H 1.2944 0.3774 -0.9131
H -2.1873 -3.8062 0.0893
H -2.0950 0.4159 0.5532
O -0.6983 0.7293 -1.3069
H -2.2593 -1.5278 2.8977
C 0.3718 -0.1699 -1.1336
C -0.2924 -0.5104 1.3392
H -1.6847 -1.6251 -1.1490
O 1.2805 -1.9129 0.1764
H -1.7335 0.7881 2.2314
H -0.1460 3.7560 -3.9031
N 3.1672 0.5221 2.1143
H -1.9476 2.9590 -1.5461
N -2.9568 -2.1103 0.9716
C -0.4409 1.6471 -2.3393
H -2.2824 2.5764 -3.2524
H 5.1867 0.4073 2.4752
H 1.6144 2.6104 -2.5179
H 0.6574 1.4134 1.0195
H 0.6469 0.8949 2.6961
C 2.2852 -1.2561 0.8150
C -2.6826 -1.0942 1.9770
C -1.5012 2.7339 -2.5138
C -0.3504 3.7161 -2.8352
H -0.1577 -1.3172 2.0691
H -3.6659 -2.7349 1.3291
H -1.1634 -3.2068 1.3855
H -0.2504 1.1129 -3.2776

## c1ncc2c(n1)C[C@H]1CCNCC[C@@]1(COC1CCC1)O2, C16H23N3O2

Vibrational wavenumbers, cm⁻¹: 35, 40, 50, 76, 99, 109, 140, 149, 186, 198, 240, 253, 270, 277, 330, 352, 378, 393, 414, 430, 444, 456, 463, 504, 548, 567, 578, 599, 619, 652, 667, 741, 753, 768, 774, 790, 791, 842, 856, 885, 903, 921, 927, 928, 936, 944, 952, 975, 978, 984, 1002, 1029, 1064, 1066, 1076, 1092, 1112, 1146, 1153, 1166, 1170, 1181, 1190, 1194, 1205, 1216, 1225, 1236, 1248, 1250, 1255, 1265, 1271, 1274, 1293, 1294, 1308, 1313, 1320, 1339, 1350, 1364, 1388, 1389, 1394, 1405, 1421, 1426, 1435, 1440, 1478, 1478, 1485, 1490, 1492, 1494, 1496, 1499, 1510, 1518, 1519, 1600, 1626, 2950, 2957, 3012, 3034, 3038, 3039, 3045, 3054, 3062, 3069, 3076, 3076, 3078, 3087, 3090, 3099, 3111, 3126, 3131, 3143, 3173, 3194, 3553
Zero-point energy: 240.2 kcal/mol
Entropy at 298.15 K (vibrations below 60 cm^-1 counted as 60): 563.4 J/(mol K)
Rotational constants (GHz): 0.345, 0.322, 0.199

44
c1ncc2c(n1)C[C@H]1CCNCC[C@@]1(COC1CCC1)O2
C 1.7856 -0.7803 -1.6018
O 1.5350 1.2885 0.9175
H 0.6328 0.1665 -4.5683
C 0.5057 -0.8093 -0.7567
H 2.6013 -0.4033 -0.9827
H 2.9833 1.2352 3.0523
C -0.3066 1.2238 -3.1263
H 0.0109 -2.8869 -1.0966
H 0.1390 1.9901 2.2584
H 2.1665 1.0315 -2.7210
H 0.0160 2.4804 0.1822
H 1.3558 -0.7860 2.5927
C 0.6821 -0.0053 2.9467
N -2.4753 -2.9617 -0.2837
H -0.3425 -0.3682 2.9376
O -1.2168 0.3641 0.4656
H 1.2817 1.9777 -0.9482
H -1.8188 0.1987 -2.0205
C -1.6803 -1.8872 -0.3275
H 0.4551 1.1513 4.7956
C -3.5238 -2.9104 0.5314
H -4.1609 -3.7837 0.5560
N 0.4867 0.0854 -3.5729
C 1.7858 0.0182 -2.9101
H 0.8263 -1.0504 0.2601
C -3.0826 -0.8257 1.2789
H 1.8200 0.0267 4.9048
H -1.0498 1.4414 -3.8934
C 2.0100 1.6399 3.3277
C 0.6549 1.6443 -0.1228
N -3.8688 -1.8975 1.3289
H 2.1174 2.6754 3.6417
C 1.2395 0.6503 4.2314
H -3.3320 0.0177 1.9112
C -1.0590 0.9578 -1.8297
C -0.4610 -1.9083 -1.1930
H 2.0213 -1.8220 -1.8286
H 0.3163 2.1243 -3.0214
C -0.2483 0.5173 -0.6073
H -0.7343 -1.7881 -2.2425
H -1.5931 1.8681 -1.5447
H 2.4936 -0.4519 -3.5924
C 0.9995 1.3169 2.2219
C -1.9680 -0.7655 0.4496

## c1ncc2c(n1)C[C@H]2OCN1CC[C@H]2CCCC[C@H]21, C15H21N3O

Vibrational wavenumbers, cm⁻¹: 26, 33, 54, 92, 107, 122, 162, 179, 194, 234, 277, 302, 335, 339, 358, 400, 421, 448, 451, 497, 520, 559, 585, 613, 616, 687, 691, 748, 792, 803, 821, 835, 844, 872, 884, 918, 920, 936, 950, 968, 992, 997, 1011, 1021, 1046, 1058, 1064, 1085, 1087, 1100, 1119, 1125, 1145, 1151, 1168, 1177, 1190, 1198, 1207, 1220, 1225, 1234, 1236, 1262, 1284, 1285, 1290, 1298, 1311, 1313, 1334, 1347, 1358, 1371, 1372, 1377, 1382, 1389, 1404, 1406, 1415, 1440, 1461, 1471, 1488, 1493, 1494, 1504, 1511, 1522, 1537, 1622, 1636, 2960, 2982, 3012, 3018, 3021, 3022, 3025, 3026, 3045, 3054, 3064, 3065, 3067, 3077, 3078, 3082, 3082, 3113, 3144, 3190, 3198
Zero-point energy: 218.9 kcal/mol
Entropy at 298.15 K (vibrations below 60 cm^-1 counted as 60): 527.3 J/(mol K)
Rotational constants (GHz): 0.639, 0.260, 0.232

40
c1ncc2c(n1)C[C@H]2OCN1CC[C@H]2CCCC[C@H]21
H 0.0134 -0.6907 -0.5328
H -1.4975 -3.3091 2.1504
H -0.5371 1.4523 -1.3887
C -2.1866 -2.5021 2.3904
H 0.6104 3.3988 -0.7332
H -5.1119 -1.7434 -1.1513
C -2.7602 0.0951 0.1583
O -0.0933 -1.2320 2.1639
H 2.8715 0.2387 -3.6353
H 1.1162 1.9841 -3.2318
C -1.4784 -1.1028 2.3448
C 0.9569 2.0762 0.9849
C 1.1226 2.4690 -0.4942
C 2.1370 -0.4454 -0.3274
H 0.2963 0.6094 3.0107
C 0.5366 1.2855 -1.2800
H -1.6897 -0.4685 3.2111
H 2.1765 2.6081 -0.7337
H 1.6506 -0.2669 2.2594
C -4.3118 -1.4854 -0.4704
C -2.3543 -0.7888 1.1345
H 1.9011 -1.5344 -2.1684
C -3.0064 -2.0065 1.2194
H -2.3250 1.0720 -0.0000
H 2.1899 -1.3315 0.3069
H 3.5734 -1.2159 -1.7418
N -4.0035 -2.4153 0.4531
H 0.4854 0.3502 -3.2035
H 0.3315 2.7731 1.5434
C 0.7136 0.1173 -0.3082
H 2.8320 0.2905 0.0910
N 0.3194 0.7524 0.9571
C 2.5393 0.4684 -2.6221
C 0.5915 -0.0041 2.1511
N -3.7593 -0.2831 -0.6588
H 1.9350 2.0426 1.4842
C 1.1303 1.0504 -2.6653
H 3.2425 1.2039 -2.2210
H -2.7320 -2.7327 3.3027
C 2.5739 -0.7796 -1.7495

## c1ncc2c(n1)C[C@H]2OCN1CC[C@H]2CCCC[C@@H]21, C15H21N3O

Vibrational wavenumbers, cm⁻¹: 27, 37, 46, 80, 90, 110, 160, 178, 194, 250, 269, 308, 322, 339, 356, 414, 416, 434, 449, 486, 506, 518, 552, 587, 619, 688, 691, 748, 791, 803, 821, 834, 858, 862, 890, 920, 925, 948, 957, 976, 996, 1009, 1010, 1016, 1044, 1062, 1076, 1082, 1086, 1113, 1124, 1134, 1142, 1152, 1158, 1179, 1191, 1200, 1217, 1221, 1232, 1234, 1244, 1266, 1276, 1284, 1286, 1303, 1312, 1317, 1333, 1344, 1351, 1370, 1373, 1376, 1382, 1393, 1408, 1411, 1416, 1446, 1461, 1470, 1490, 1493, 1498, 1501, 1506, 1508, 1530, 1621, 1636, 2864, 2962, 2972, 3010, 3018, 3020, 3021, 3026, 3026, 3041, 3056, 3071, 3072, 3079, 3080, 3083, 3100, 3111, 3143, 3188, 3195
Zero-point energy: 218.5 kcal/mol
Entropy at 298.15 K (vibrations below 60 cm^-1 counted as 60): 531.5 J/(mol K)
Rotational constants (GHz): 0.590, 0.282, 0.245

40
c1ncc2c(n1)C[C@H]2OCN1CC[C@H]2CCCC[C@@H]21
C 2.4539 0.5112 -0.2603
N 3.1783 1.5076 -2.7932
C -0.6012 -1.5417 1.3806
H -1.6842 -4.1179 -0.6156
H 2.2170 0.0788 0.7022
C -1.6729 -2.0586 -1.2659
H 0.4519 -1.6360 1.0938
N -0.5172 0.7451 1.0805
H -2.7523 -1.9569 -1.1163
H -1.6201 -1.2247 3.2606
H -1.5696 1.0426 2.9083
H 0.9974 3.4413 0.0894
C -0.6420 0.5827 2.5413
H 0.1295 -1.2784 3.4291
H 0.1909 1.0774 3.0406
C -1.0397 2.0109 0.6366
C 2.2101 2.0298 -2.0590
H 4.5375 -0.0410 -2.7058
H -2.2711 -0.3691 0.7288
H 0.4071 3.0053 -2.8576
O -0.5928 2.3674 -0.6500
C -1.1830 -0.4306 0.5233
H -1.4246 0.0764 -1.5671
C -0.6804 -0.9424 2.7847
H -2.1355 2.0016 0.5657
H -1.5257 -2.3093 -2.3168
H 0.0672 -0.7691 -1.1802
H 1.6046 4.1630 -2.2172
C 1.8042 1.5958 -0.8094
C -1.1545 -3.1937 -0.3818
C 1.2029 3.1559 -2.1311
C 0.7660 2.7103 -0.6920
H -0.7361 2.7763 1.3597
C 3.7388 0.4545 -2.1700
H -2.3470 -2.7886 1.3776
C -1.2888 -2.8651 1.1069
H -0.8583 -3.6626 1.7153
H -0.0986 -3.3681 -0.6081
N 3.4393 -0.0619 -0.9738
C -1.0010 -0.7182 -0.9537